## Enthalpies of homolysis, calculated (gas phase, 298.15 K, some bonds left out, ±0.5 kcal/mol)

### O=CC1CCN(Cl)C1

| bond | radicals formed | enthalpy of homolysis (kcal/mol) |
| --- | --- | --- |
| Cl-N | O=CC1CC[N]C1 + [Cl] | 54.9 |
| C-C | [CH]=O + ClN1C[CH]CC1 | 80.5 |
| C-H | O=C[C]1CCN(Cl)C1 + [H] | 87.3 |
| C-H | O=[C]C1CCN(Cl)C1 + [H] | 89.4 |
| C-H | O=CC1[CH]CN(Cl)C1 + [H] | 97.9 |

### O=CC1CCN(O)C1

| bond | radicals formed | enthalpy of homolysis (kcal/mol) |
| --- | --- | --- |
| N-O | O=CC1CC[N]C1 + [OH] | 60.2 |
| O-H | [O]N1CCC(C=O)C1 + [H] | 75.0 |
| C-C | [CH]=O + ON1C[CH]CC1 | 81.7 |
| C-H | O=C[C]1CCN(O)C1 + [H] | 87.6 |
| C-H | O=[C]C1CCN(O)C1 + [H] | 89.5 |
| C-H | O=CC1[CH]N(O)CC1 + [H] | 93.3 |
| C-H | O=CC1C[CH]N(O)C1 + [H] | 94.9 |
| C-H | O=CC1[CH]CN(O)C1 + [H] | 98.6 |

### O=CN1CCC(O)C1

| bond | radicals formed | enthalpy of homolysis (kcal/mol) |
| --- | --- | --- |
| C-H | O=CN1[CH]C(O)CC1 + [H] | 91.1 |
| C-N | [CH]=O + OC1CC[N]C1 | 92.2 |
| C-H | O=CN1[CH]CC(O)C1 + [H] | 92.3 |
| C-H | O=[C]N1CCC(O)C1 + [H] | 94.1 |
| C-O | O=CN1C[CH]CC1 + [OH] | 95.0 |
| C-H | O=CN1CC[C](O)C1 + [H] | 96.1 |
| C-H | O=CN1C[CH]C(O)C1 + [H] | 101.2 |
| O-H | [O]C1CCN(C=O)C1 + [H] | 106.3 |

### O=CN1CCCC1

| bond | radicals formed | enthalpy of homolysis (kcal/mol) |
| --- | --- | --- |
| C-H | O=CN1[CH]CCC1 + [H] | 91.6 |
| C-N | [CH]=O + C1CC[N]C1 | 92.0 |
| C-H | O=[C]N1CCCC1 + [H] | 93.8 |
| C-H | O=CN1C[CH]CC1 + [H] | 98.7 |